**Cube of single atoms of Mg and O, Mg9O10, computed**

Start (Å):
O (0.05, -0.04, 0.04); Mg (2.20, 0.06, -0.03); Mg (4.12, 0.11, -0.06); O (4.54, 1.96, 0.04); Mg (4.55, 3.93, 0.05); Mg (2.85, 4.46, 0.00); Mg (0.74, 4.47, -0.07); O (-0.02, 2.98, -0.02); Mg (-0.00, 0.11, 3.28); O (2.99, -0.05, 4.47); O (4.42, 0.73, 4.53); O (4.46, 2.80, 4.48); Mg (4.03, 4.50, 4.53); O (1.93, 4.49, 4.49); Mg (-0.00, 4.28, 4.52); O (-0.00, 2.12, 4.49); O (4.57, -0.01, 2.26); Mg (4.54, 4.48, 2.38); O (-0.04, 4.49, 2.21)

Relaxed: Mg9O10
Energy released: 952 kcal/mol, ±2%

Heated to 2200 K, 1.5 ps at each temperature: Mg9O8 and O2

* * *

**Heart of single atoms of H, Na and O, Na6H6O7**

Start (Å):
O (0.05, 1.62, 0.00); Na (1.99, 3.89, -0.01); O (3.59, 3.72, 0.10); H (4.91, 2.73, 0.02); Na (5.13, 1.21, -0.04); O (4.80, -0.31, -0.10); H (3.73, -1.53, 0.01); Na (2.52, -2.53, -0.05); O (1.46, -3.59, 0.04); H (0.35, -4.76, -0.02); Na (-1.40, -3.64, -0.02); O (-2.56, -2.48, 0.01); H (-3.75, -1.48, 0.01); Na (-4.61, -0.23, -0.01); O (-5.19, 1.18, -0.03); H (-4.80, 2.65, 0.09); Na (-3.66, 3.69, 0.04); O (-2.04, 3.76, -0.04); H (-0.77, 2.99, -0.00)

Relaxed: Na6H6O7
Energy released: 3606 kJ/mol, ±2%

* * *

**Spring of single atoms of C and F, C12F12**

Start (Å):
C (1.52, 1.07, 0.26); F (0.63, 1.83, 0.48); C (-0.67, 1.72, 0.74); F (-1.51, 0.89, 1.10); C (-1.91, -0.16, 1.26); F (-1.35, -1.23, 1.48); C (-0.28, -1.81, 1.66); F (0.79, -1.64, 2.06); C (1.63, -0.87, 2.26); F (1.79, 0.26, 2.40); C (1.29, 1.38, 2.72); F (0.14, 1.78, 3.12); C (-1.10, 1.66, 3.28); F (-1.63, 0.61, 3.54); C (-1.72, -0.46, 3.80); F (-1.13, -1.34, 4.11); C (-0.04, -1.94, 4.23); F (1.10, -1.53, 4.49); C (1.75, -0.43, 4.68); F (1.74, 0.68, 4.90); C (1.17, 1.62, 5.30); F (-0.16, 1.83, 5.41); C (-1.29, 1.43, 5.73); F (-1.92, 0.37, 6.00)

Relaxed: 5 C2F2 and 2 CF
Energy released: 102.7 eV, ±2%

Relaxed positions (Å):
C -0.21 1.77 0.76
F -1.87 4.66 0.50
C -2.66 3.69 0.27
F -3.25 0.48 0.51
C -2.94 0.04 1.67
F 0.20 -1.50 2.67
C 0.05 -3.83 2.67
F 3.31 -1.48 2.20
C 3.23 -1.64 3.47
F 1.95 0.89 0.72
C 0.90 1.31 1.38
F 1.04 1.24 2.68
C -1.46 2.32 4.26
F -1.32 2.96 3.15
C -2.69 -0.39 2.74
F -2.40 -0.87 3.90
C 0.10 -2.65 3.31
F 0.05 -2.52 4.61
C 3.15 -1.78 4.64
F 3.06 -1.91 5.91
C 2.44 1.42 5.51
F 1.41 0.77 5.88
C -1.57 1.70 5.26
F -1.69 1.04 6.36

Heated to 2200 K, 1.5 ps at each temperature: C3F3, 4 C2F2 and CF

* * *

**Tree of single atoms of C and F, C6F6**

Start (Å):
F -0.04 0.04 0.07
C 0.03 1.12 0.06
F -0.01 2.29 0.05
F 0.13 3.58 -0.01
F -0.05 4.83 0.08
C 0.01 5.98 -0.02
C -2.54 2.68 0.05
F -1.23 2.26 0.04
F 1.37 2.14 0.01
C 2.58 2.63 -0.06
C -1.73 4.69 0.02
C 1.68 4.75 -0.07

Relaxed: C2F2, CF2 (difluorocarbene), C2F and CF
Energy released: 64.9 eV, ±2%

Relaxed positions (Å):
F (0.55, -1.33, 0.04); C (0.97, -0.12, 0.22); F (-0.10, 0.62, 0.21); F (0.37, 4.04, -0.05); F (-0.92, 6.84, 0.63); C (0.06, 7.31, -0.04); C (-2.68, 3.71, 0.03); F (-2.41, 2.48, -0.13); F (3.70, 2.32, -0.32); C (2.56, 2.90, -0.23); C (-3.41, 4.75, 0.03); C (1.52, 3.46, -0.15)

Heated to 2200 K, 1.5 ps at each temperature: C3F2, C2F2 and CF2